A relaxed molecule, calculated positions (nm). Atoms in the order of the SMILES, hydrogens last

20
C6H10ClNO2
C 0.2603 -0.1522 -0.2090
C 0.1361 -0.0693 -0.1888
O 0.0914 0.0054 -0.2729
N 0.0797 -0.0804 -0.0634
C -0.0452 -0.0201 -0.0338
Cl -0.1824 -0.1318 -0.0771
C -0.0561 0.0173 0.1128
C -0.1827 0.0914 0.1437
C -0.1821 0.2061 0.2340
O -0.1877 0.2248 0.0923
H 0.3447 -0.1023 -0.1616
H 0.2797 -0.1604 -0.3153
H 0.2504 -0.2514 -0.1654
H 0.1088 -0.1572 -0.0054
H -0.0577 0.0659 -0.0988
H -0.0496 -0.0729 0.1741
H 0.0291 0.0813 0.1362
H -0.2751 0.0362 0.1311
H -0.0890 0.2365 0.2801
H -0.2726 0.2329 0.2870

Bonds of each atom but hydrogen, with their lengths:
C1: C2 0.1507, H11 0.1089, H12 0.1084, H13 0.1088
C2: C1 0.1507, O3 0.1210, N4 0.1379
O3: C2 0.1210
N4: C2 0.1379, C5 0.1418, H14 0.1005
C5: N4 0.1418, Cl6 0.1821, C7 0.1517, H15 0.1085
Cl6: C5 0.1821
C7: C5 0.1517, C8 0.1499, H16 0.1093, H17 0.1091
C8: C7 0.1499, C9 0.1460, O10 0.1430, H18 0.1084
C9: C8 0.1460, O10 0.1430, H19 0.1082, H20 0.1082
O10: C8 0.1430, C9 0.1430

Double bond: C2=O3

SMILES: CC(=O)N[C@@H](Cl)C[C@H]1CO1